Calculated conformers of CCO[C@@H](COC)C(=O)Nc1nonc1N/C=N/O (gas phase, atoms numbered as in the SMILES, hydrogens last, from a machine-learned potential, ±0.1 kcal/mol)

conformer: shape, relative energy (kcal/mol)
- 1: C1-C2-O3-C4 176°; C2-O3-C4-C5 153°; O3-C4-C5-O6 -69°; C4-C5-O6-C7 95°; O3-C4-C8-O9 164°; hydrogen bond N16-H···O9 1.90 Å, 0.00
- 2: C1-C2-O3-C4 -180°; C2-O3-C4-C5 155°; O3-C4-C5-O6 -167°; C4-C5-O6-C7 -179°; O3-C4-C8-O9 16°; hydrogen bond N10-H···O6 1.92 Å; hydrogen bond N16-H···O9 1.90 Å, 0.30
- 3: C1-C2-O3-C4 177°; C2-O3-C4-C5 95°; O3-C4-C5-O6 -68°; C4-C5-O6-C7 179°; O3-C4-C8-O9 -176°; hydrogen bond N10-H···O3 2.00 Å; hydrogen bond N16-H···O9 1.82 Å, 1.32
- 4: C1-C2-O3-C4 -82°; C2-O3-C4-C5 156°; O3-C4-C5-O6 66°; C4-C5-O6-C7 -180°; O3-C4-C8-O9 164°; hydrogen bond N16-H···O9 1.82 Å, 2.34
- 5: C1-C2-O3-C4 168°; C2-O3-C4-C5 161°; O3-C4-C5-O6 64°; C4-C5-O6-C7 -95°; O3-C4-C8-O9 161°; hydrogen bond N10-H···N18 1.96 Å, 4.05